Computed vibrations (gas phase, harmonic):

COc1cnnc2c1[C@H](C(F)(F)F)[C@H]1[C@@H](CC[C@H]1CN)C2, C14H18F3N3O:

Harmonic vibrations (cm^-1): 12, 48, 58, 75, 98, 106, 126, 155, 167, 192, 204, 228, 259, 270, 273, 291, 316, 329, 345, 355, 364, 420, 466, 502, 531, 539, 544, 570, 580, 589, 598, 630, 660, 739, 742, 783, 796, 843, 868, 888, 892, 898, 909, 935, 963, 981, 998, 1028, 1049, 1068, 1092, 1108, 1119, 1134, 1135, 1148, 1157, 1171, 1183, 1184, 1190, 1205, 1212, 1220, 1236, 1242, 1269, 1297, 1302, 1306, 1312, 1328, 1335, 1342, 1366, 1375, 1385, 1395, 1401, 1412, 1428, 1438, 1469, 1480, 1496, 1498, 1506, 1510, 1515, 1532, 1594, 1613, 1658, 2979, 2987, 3017, 3024, 3025, 3034, 3040, 3056, 3095, 3098, 3104, 3109, 3109, 3141, 3170, 3213, 3496, 3582
Zero-point energy: 836.6 kJ/mol
Entropy at 298.15 K (vibrations below 60 cm^-1 counted as 60): 577.3 J/(mol K)
Rotational constants (GHz): 0.463, 0.275, 0.221

COc1cnnc2c1[C@H](C(F)(F)F)[C@@H]1[C@H](CN)CC[C@@H]1C2, C14H18F3N3O:

Harmonic vibrations (cm^-1): 49, 55, 66, 77, 91, 115, 129, 143, 163, 175, 199, 216, 235, 258, 264, 276, 313, 326, 340, 345, 410, 435, 481, 505, 536, 540, 546, 574, 579, 598, 620, 646, 683, 739, 755, 776, 797, 835, 861, 875, 891, 898, 919, 928, 974, 988, 1000, 1012, 1037, 1048, 1078, 1102, 1108, 1126, 1134, 1155, 1163, 1176, 1182, 1194, 1197, 1215, 1219, 1227, 1242, 1249, 1277, 1285, 1297, 1307, 1308, 1323, 1331, 1338, 1354, 1362, 1370, 1387, 1398, 1405, 1437, 1439, 1476, 1490, 1502, 1506, 1509, 1516, 1523, 1531, 1600, 1623, 1659, 2973, 2987, 3036, 3037, 3060, 3061, 3064, 3070, 3086, 3100, 3110, 3115, 3119, 3129, 3169, 3212, 3496, 3583
Zero-point energy: 837.7 kJ/mol
Entropy at 298.15 K (vibrations below 60 cm^-1 counted as 60): 578.6 J/(mol K)
Rotational constants (GHz): 0.458, 0.273, 0.234

CC(C)(C)[C@H]1CCC[C@H]2CC[C@H](B(O)O)C[C@@H]21, C14H27BO2:

Harmonic vibrations (cm^-1): 24, 49, 67, 92, 112, 155, 179, 198, 206, 248, 254, 273, 286, 305, 326, 346, 353, 372, 380, 399, 412, 433, 458, 461, 474, 507, 525, 538, 550, 563, 594, 661, 764, 793, 821, 844, 860, 877, 906, 923, 940, 946, 952, 959, 962, 1005, 1009, 1020, 1029, 1038, 1042, 1049, 1061, 1079, 1091, 1115, 1127, 1133, 1153, 1159, 1172, 1192, 1226, 1236, 1254, 1266, 1272, 1281, 1299, 1308, 1319, 1329, 1337, 1342, 1365, 1370, 1373, 1380, 1385, 1390, 1394, 1397, 1404, 1404, 1406, 1430, 1434, 1481, 1484, 1490, 1493, 1494, 1498, 1498, 1505, 1511, 1511, 1522, 1531, 2966, 2966, 2970, 2982, 2991, 3002, 3003, 3008, 3009, 3018, 3025, 3028, 3032, 3037, 3054, 3061, 3070, 3089, 3093, 3099, 3109, 3117, 3120, 3140, 3169, 3852, 3880
Zero-point energy: 1054.7 kJ/mol
Entropy at 298.15 K (vibrations below 60 cm^-1 counted as 60): 547.4 J/(mol K)
Rotational constants (GHz): 0.625, 0.330, 0.233

CC(C)(C)[C@H]1CCC[C@H]2CC[C@@H](B(O)O)C[C@H]21, C14H27BO2:

Harmonic vibrations (cm^-1): 25, 53, 78, 93, 138, 151, 186, 203, 220, 245, 255, 266, 287, 306, 312, 324, 342, 370, 372, 381, 392, 432, 447, 468, 490, 506, 539, 550, 577, 618, 628, 669, 768, 791, 799, 837, 852, 882, 895, 917, 937, 944, 951, 959, 965, 990, 997, 1010, 1016, 1033, 1035, 1043, 1048, 1074, 1088, 1109, 1121, 1136, 1141, 1168, 1178, 1199, 1218, 1240, 1256, 1270, 1280, 1281, 1299, 1305, 1325, 1338, 1342, 1345, 1363, 1368, 1377, 1382, 1388, 1395, 1397, 1400, 1404, 1409, 1418, 1432, 1432, 1482, 1487, 1489, 1491, 1495, 1496, 1501, 1506, 1510, 1514, 1519, 1525, 2964, 2971, 2992, 3000, 3009, 3016, 3017, 3023, 3023, 3026, 3029, 3035, 3038, 3040, 3061, 3064, 3073, 3081, 3092, 3098, 3103, 3109, 3109, 3113, 3135, 3853, 3879
Zero-point energy: 1055.3 kJ/mol
Entropy at 298.15 K (vibrations below 60 cm^-1 counted as 60): 544.2 J/(mol K)
Rotational constants (GHz): 0.631, 0.329, 0.256

CC(C)(C)[C@H]1CCC[C@@H]2CC[C@H](B(O)O)C[C@H]21, C14H27BO2:

Harmonic vibrations (cm^-1): 38, 58, 78, 101, 122, 159, 178, 197, 213, 219, 243, 266, 271, 278, 315, 345, 361, 374, 391, 405, 411, 439, 440, 466, 490, 510, 527, 539, 571, 613, 636, 682, 754, 780, 788, 805, 859, 886, 892, 918, 940, 949, 952, 959, 964, 996, 996, 1012, 1022, 1033, 1035, 1044, 1057, 1072, 1099, 1105, 1115, 1132, 1147, 1168, 1181, 1200, 1205, 1233, 1245, 1260, 1275, 1282, 1294, 1297, 1306, 1325, 1343, 1347, 1360, 1366, 1366, 1371, 1385, 1393, 1398, 1401, 1404, 1408, 1418, 1428, 1435, 1483, 1489, 1491, 1495, 1497, 1506, 1508, 1512, 1513, 1516, 1524, 1529, 2964, 2975, 2983, 2988, 3002, 3010, 3017, 3023, 3025, 3027, 3034, 3035, 3038, 3041, 3060, 3065, 3082, 3086, 3095, 3098, 3099, 3116, 3128, 3143, 3149, 3848, 3884
Zero-point energy: 1055.2 kJ/mol
Entropy at 298.15 K (vibrations below 60 cm^-1 counted as 60): 544.8 J/(mol K)
Rotational constants (GHz): 0.630, 0.376, 0.275